Calculated electron affinities of radicals (isolated molecules, 298.15 K, from a machine-learned potential, ±0.5 kcal/mol):

radical	anion	electron affinity (kcal/mol)
[O]Cc1cnc(F)cn1	[O-]Cc1cnc(F)cn1	58.2